Effects of one substituent (computed, isolated molecules, 298.15 K, ±0.02 eV):

**Bond dissociation enthalpy**

{"substituent": "H", "molecule": "CN(C=O)CC(F)F", "product": "C[N]C=O + [CH2]C(F)F", "bond_dissociation_enthalpy_ev": 4.112}
{"substituent": "propargyl", "molecule": "C#CCCN(C=O)CC(F)F", "product": "C#CCC[N]C=O + [CH2]C(F)F", "bond_dissociation_enthalpy_ev": 4.129}
{"substituent": "hydroxy", "molecule": "O=CN(CO)CC(F)F", "product": "O=C[N]CO + [CH2]C(F)F", "bond_dissociation_enthalpy_ev": 4.138}
{"substituent": "carboxymethyl", "molecule": "O=CN(CCC(=O)O)CC(F)F", "product": "O=C[N]CCC(=O)O + [CH2]C(F)F", "bond_dissociation_enthalpy_ev": 4.143}
{"substituent": "vinyl", "molecule": "C=CCN(C=O)CC(F)F", "product": "C=CC[N]C=O + [CH2]C(F)F", "bond_dissociation_enthalpy_ev": 4.153}
{"substituent": "fluoro", "molecule": "O=CN(CF)CC(F)F", "product": "O=C[N]CF + [CH2]C(F)F", "bond_dissociation_enthalpy_ev": 4.182}

{"substituent": "isopropyl", "molecule": "CC(C)c1cccc(F)c1", "product": "CC(C)c1[c]c(F)ccc1 + [H]", "bond_dissociation_enthalpy_ev": 4.968}
{"substituent": "cyclopropyl", "molecule": "Fc1cccc(C2CC2)c1", "product": "Fc1[c]c(C2CC2)ccc1 + [H]", "bond_dissociation_enthalpy_ev": 4.976}
{"substituent": "hydroxymethyl", "molecule": "OCc1cccc(F)c1", "product": "OCc1[c]c(F)ccc1 + [H]", "bond_dissociation_enthalpy_ev": 4.993}
{"substituent": "phenyl", "molecule": "Fc1cccc(-c2ccccc2)c1", "product": "Fc1[c]c(-c2ccccc2)ccc1 + [H]", "bond_dissociation_enthalpy_ev": 4.993}
{"substituent": "acetoxy", "molecule": "CC(=O)Oc1cccc(F)c1", "product": "CC(=O)Oc1[c]c(F)ccc1 + [H]", "bond_dissociation_enthalpy_ev": 5.014}
{"substituent": "amino", "molecule": "Nc1cccc(F)c1", "product": "Nc1[c]c(F)ccc1 + [H]", "bond_dissociation_enthalpy_ev": 5.027}
{"substituent": "carboxy", "molecule": "O=C(O)c1cccc(F)c1", "product": "O=C(O)c1[c]c(F)ccc1 + [H]", "bond_dissociation_enthalpy_ev": 5.050}
{"substituent": "bromo", "molecule": "Fc1cccc(Br)c1", "product": "Fc1[c]c(Br)ccc1 + [H]", "bond_dissociation_enthalpy_ev": 5.055}

**Deprotonation enthalpy**

{"substituent": "cyano", "molecule": "N#CC(N)C(=O)OCCl", "product": "N#CC([NH-])C(=O)OCCl", "deprotonation_enthalpy_ev": 15.873}
{"substituent": "trifluoromethyl", "molecule": "NC(C(=O)OCCl)C(F)(F)F", "product": "[NH-]C(C(=O)OCCl)C(F)(F)F", "deprotonation_enthalpy_ev": 15.989}
{"substituent": "acetyl", "molecule": "CC(=O)C(N)C(=O)OCCl", "product": "CC(=O)C([NH-])C(=O)OCCl", "deprotonation_enthalpy_ev": 16.156}
{"substituent": "dimethylamino", "molecule": "CN(C)C(N)C(=O)OCCl", "product": "CN(C)C([NH-])C(=O)OCCl", "deprotonation_enthalpy_ev": 16.282}
{"substituent": "amino", "molecule": "NC(N)C(=O)OCCl", "product": "[NH-]C(N)C(=O)OCCl", "deprotonation_enthalpy_ev": 16.314}
{"substituent": "methoxycarbonyl", "molecule": "COC(=O)C(N)C(=O)OCCl", "product": "COC(=O)C([NH-])C(=O)OCCl", "deprotonation_enthalpy_ev": 16.329}
{"substituent": "isopropyl", "molecule": "CC(C)C(N)C(=O)OCCl", "product": "CC(C)C([NH-])C(=O)OCCl", "deprotonation_enthalpy_ev": 16.466}
{"substituent": "cyclopropyl", "molecule": "NC(C(=O)OCCl)C1CC1", "product": "[NH-]C(C(=O)OCCl)C1CC1", "deprotonation_enthalpy_ev": 16.470}